# Electron affinities of radicals (computed, gas phase, 298.15 K, machine-learned potential, ±2 kJ/mol)

radical: anion | electron affinity (kJ/mol)
[CH2]C(=O)NC1CCCC(Cc2ccccc2)O1: [CH2-]C(=O)NC1CCCC(Cc2ccccc2)O1 | 166
CC(=O)[N]C1CCCC(Cc2ccccc2)O1: CC(=O)[N-]C1CCCC(Cc2ccccc2)O1 | 287
[CH2]C(=O)NC1CCCC(N(C)C)O1: [CH2-]C(=O)NC1CCCC(N(C)C)O1 | 165
CC(=O)[N]C1CCCC(N(C)C)O1: CC(=O)[N-]C1CCCC(N(C)C)O1 | 289
[CH2]C(=O)NC1CCCC(O)O1: [CH2-]C(=O)NC1CCCC(O)O1 | 183
CC(=O)[N]C1CCCC(O)O1: CC(=O)[N-]C1CCCC(O)O1 | 283
CC(=O)NC1CCCC([O])O1: CC(=O)NC1CCCC([O-])O1 | 277
[CH2]C(=O)NC1CCCC(S)O1: [CH2-]C(=O)NC1CCCC(S)O1 | 162
CC(=O)[N]C1CCCC(S)O1: CC(=O)[N-]C1CCCC(S)O1 | 293
CC(=O)NC1CCCC([S])O1: CC(=O)NC1CCCC([S-])O1 | 263
[CH2]C(=O)NC1CCCC(c2ccccc2)O1: [CH2-]C(=O)NC1CCCC(c2ccccc2)O1 | 168
CC(=O)[N]C1CCCC(c2ccccc2)O1: CC(=O)[N-]C1CCCC(c2ccccc2)O1 | 298
[CH2]C(=O)OC1CCCC(Br)O1: [CH2-]C(=O)OC1CCCC(Br)O1 | 209
[CH2]C(=O)OC1CCCC(C#N)O1: [CH2-]C(=O)OC1CCCC(C#N)O1 | 220
CC(=O)OC1CCC[C](C#N)O1: CC(=O)OC1CCC[C-](C#N)O1 | 137
[CH2]C(=O)OC1CCCC(C(C)(C)C)O1: [CH2-]C(=O)OC1CCCC(C(C)(C)C)O1 | 188